Conformers, calculated (isolated molecules, atoms numbered as in the SMILES, hydrogens last, ±0.1 kcal/mol)

CC(=O)[C@@H](C)c1ncc(C(C)(F)F)n1C(=O)NN:

conformer,shape,energy above the lowest (kcal/mol)
1,C1-C2-C4-C5 -28°; C2-C4-C6-N7 -81°; C8-C9-C10-C11 -99°; C9-N14-C15-O16 -46°; N14-C15-N17-N18 176°; hydrogen bond N17-H···O3 1.90 Å,0.00
2,C1-C2-C4-C5 28°; C2-C4-C6-N7 135°; C8-C9-C10-C11 10°; C9-N14-C15-O16 141°; N14-C15-N17-N18 179°,1.24
3,C1-C2-C4-C5 -163°; C2-C4-C6-N7 108°; C8-C9-C10-C11 -8°; C9-N14-C15-O16 -131°; N14-C15-N17-N18 -171°,1.52
4,C1-C2-C4-C5 176°; C2-C4-C6-N7 -24°; C8-C9-C10-C11 10°; C9-N14-C15-O16 134°; N14-C15-N17-N18 173°,2.12
5,C1-C2-C4-C5 33°; C2-C4-C6-N7 131°; C8-C9-C10-C11 121°; C9-N14-C15-O16 144°; N14-C15-N17-N18 -175°,2.20

CC(=O)N[C@@H](F)Cc1ccc(C(F)(F)F)cc1:

conformer,shape,energy above the lowest (kcal/mol)
1,C1-C2-N4-C5 -169°; C2-N4-C5-F6 88°; N4-C5-C7-C8 -52°; C5-C7-C8-C9 99°; C10-C11-C12-F13 -156°,0.00
2,C1-C2-N4-C5 -174°; C2-N4-C5-F6 89°; N4-C5-C7-C8 -52°; C5-C7-C8-C9 100°; C10-C11-C12-F13 -133°,0.08
3,C1-C2-N4-C5 -174°; C2-N4-C5-F6 89°; N4-C5-C7-C8 -51°; C5-C7-C8-C9 102°; C10-C11-C12-F13 164°,0.11
4,C1-C2-N4-C5 -174°; C2-N4-C5-F6 98°; N4-C5-C7-C8 65°; C5-C7-C8-C9 -111°; C10-C11-C12-F13 -38°,1.31
5,C1-C2-N4-C5 15°; C2-N4-C5-F6 73°; N4-C5-C7-C8 -52°; C5-C7-C8-C9 102°; C10-C11-C12-F13 94°,1.45

C[C@@H]1CCC[C@@](O)([C@@H](CC(N)=O)C(=O)[C@@]2(C#N)CCC[C@H](O)C2)S1:

conformer,shape,energy above the lowest (kcal/mol)
1,C5-C6-O7-H35 153°; C5-C6-C8-C9 -76°; C6-C8-C9-C10 -98°; C8-C9-C10-N11 -134°; C9-C10-N11-H39 173°; hydrogen bond O7-H···O12 1.80 Å,0.00
2,C5-C6-O7-H35 -74°; C5-C6-C8-C9 178°; C6-C8-C9-C10 168°; C8-C9-C10-N11 -178°; C9-C10-N11-H39 170°,0.19
3,C5-C6-O7-H35 -157°; C5-C6-C8-C9 -61°; C6-C8-C9-C10 -165°; C8-C9-C10-N11 167°; C9-C10-N11-H39 178°,2.13
4,C5-C6-O7-H35 62°; C5-C6-C8-C9 58°; C6-C8-C9-C10 -178°; C8-C9-C10-N11 30°; C9-C10-N11-H39 20°,2.58
5,C5-C6-O7-H35 -144°; C5-C6-C8-C9 -65°; C6-C8-C9-C10 -171°; C8-C9-C10-N11 172°; C9-C10-N11-H39 175°,3.62

C[C@@H]1CCC[C@](O)([C@@H](CC(N)=O)C(=O)[C@@]2(C#N)CCC[C@H](O)C2)S1:

conformer,shape,energy above the lowest (kcal/mol)
1,C5-C6-O7-H35 -170°; C5-C6-C8-C9 64°; C6-C8-C9-C10 180°; C8-C9-C10-N11 -167°; C9-C10-N11-H39 178°; C1 on C2 equatorial; O7 on C6 axial; C8 on C6 equatorial; C13 on C15 equatorial; C16 on C15 axial; O22 on C21 axial; hydrogen bond O7-H···O14 2.04 Å,0.00
2,C5-C6-O7-H35 153°; C5-C6-C8-C9 171°; C6-C8-C9-C10 -175°; C8-C9-C10-N11 -176°; C9-C10-N11-H39 10°; C1 on C2 equatorial; O7 on C6 axial; C8 on C6 equatorial; C13 on C15 equatorial; C16 on C15 axial; O22 on C21 axial,3.12
3,C5-C6-O7-H35 166°; C5-C6-C8-C9 -62°; C6-C8-C9-C10 49°; C8-C9-C10-N11 69°; C9-C10-N11-H39 -21°; C1 on C2 equatorial; O7 on C6 axial; C8 on C6 equatorial; C13 on C15 equatorial; C16 on C15 axial; O22 on C21 axial; hydrogen bond N11-H···O14 1.94 Å,4.60
4,C5-C6-O7-H35 -177°; C5-C6-C8-C9 63°; C6-C8-C9-C10 -98°; C8-C9-C10-N11 154°; C9-C10-N11-H39 176°; hydrogen bond O7-H···O14 2.02 Å,4.85
5,C5-C6-O7-H35 -171°; C5-C6-C8-C9 60°; C6-C8-C9-C10 -96°; C8-C9-C10-N11 149°; C9-C10-N11-H39 -4°; hydrogen bond O7-H···O14 1.94 Å,5.69